**Reaction enthalpies from bond strengths, computed (isolated molecules, 298.15 K, bond dissociation enthalpies in kJ/mol, from a machine-learned potential, ±1.9 kJ/mol)**

COCCC(N)(O)CO + chlorine, ClCl → COCC(Cl)C(N)(O)CO + hydrogen chloride, Cl: ΔH -119.1 kJ/mol
  broken: C-H in COCCC(N)(O)CO 421.1, Cl-Cl in chlorine, ClCl 242.0
  formed: C-Cl in COCC(Cl)C(N)(O)CO 351.1, H-Cl in hydrogen chloride, Cl 431.1

CP(C)C(C)(N)O + hydrogen fluoride, F → CC(N)(O)F + CPC: ΔH 3.4 kJ/mol
  broken: C-P in CP(C)C(C)(N)O 275.3, F-H in hydrogen fluoride, F 570.3
  formed: C-F in CC(N)(O)F 506.9, P-H in CPC 335.3

CS(=O)C(C)(N)O + hydrogen fluoride, F → CS(=O)C(N)(O)CF + hydrogen, [H][H]: ΔH 101.4 kJ/mol
  broken: C-H in CS(=O)C(C)(N)O 422.6, F-H in hydrogen fluoride, F 570.3
  formed: C-F in CS(=O)C(N)(O)CF 456.1, H-H in hydrogen, [H][H] 435.4

CSC(C)(N)O + chloromethane, CCl → methane, C + CC(N)(O)SCCl: ΔH -15.7 kJ/mol
  broken: H-C in CSC(C)(N)O 393.3, C-Cl in chloromethane, CCl 349.7
  formed: H-C in methane, C 438.0, C-Cl in CC(N)(O)SCCl 320.7